# Electron affinities of radicals (calculated, isolated molecules, 298.15 K, machine-learned potential, ±2 kJ/mol)

radical: anion | electron affinity (kJ/mol)
[CH2]C(=O)C1C(=O)OCC1C=C: C=CC1COC(=O)C1C([CH2-])=O | 233.4
C=CC1COC(=O)[C]1C(C)=O: C=CC1COC(=O)[C-]1C(C)=O | 278.0